Conformers, calculated (isolated molecules, atoms numbered as in the SMILES, hydrogens last, from a machine-learned potential, ±0.1 kcal/mol):

C[C@@H]1C[C@H](C(C)(C)CO)CCCN1

{"conformer": "1", "shape": "C3-C4-C5-C6 -68°; C4-C5-C8-O9 50°; C5-C8-O9-H29 68°", "delta_e_kcal_per_mol": 0.00}
{"conformer": "2", "shape": "C3-C4-C5-C6 -75°; C4-C5-C8-O9 52°; C5-C8-O9-H29 68°", "delta_e_kcal_per_mol": 1.07}
{"conformer": "3", "shape": "C3-C4-C5-C6 174°; C4-C5-C8-O9 179°; C5-C8-O9-H29 70°", "delta_e_kcal_per_mol": 1.07}
{"conformer": "4", "shape": "C3-C4-C5-C6 -175°; C4-C5-C8-O9 -178°; C5-C8-O9-H29 73°", "delta_e_kcal_per_mol": 1.52}
{"conformer": "5", "shape": "C3-C4-C5-C6 163°; C4-C5-C8-O9 174°; C5-C8-O9-H29 -69°", "delta_e_kcal_per_mol": 1.86}

C#C[C@@]1(OCC)C[C@@]1(N(C)C)P(C)C

{"conformer": "1", "shape": "C2-C3-O4-C5 67°; C3-O4-C5-C6 177°; C7-C8-N9-C10 -123°; C7-C8-P12-C13 -90°", "delta_e_kcal_per_mol": 0.00}
{"conformer": "2", "shape": "C2-C3-O4-C5 68°; C3-O4-C5-C6 178°; C7-C8-N9-C10 3°; C7-C8-P12-C13 16°", "delta_e_kcal_per_mol": 1.10}
{"conformer": "3", "shape": "C2-C3-O4-C5 -41°; C3-O4-C5-C6 -175°; C7-C8-N9-C10 14°; C7-C8-P12-C13 169°", "delta_e_kcal_per_mol": 1.42}
{"conformer": "4", "shape": "C2-C3-O4-C5 -56°; C3-O4-C5-C6 -157°; C7-C8-N9-C10 71°; C7-C8-P12-C13 123°", "delta_e_kcal_per_mol": 1.44}

C#C[C@@]1(OCC)C[C@]1(N(C)C)P(C)C

{"conformer": "1", "shape": "C2-C3-O4-C5 69°; C3-O4-C5-C6 -179°; C7-C8-N9-C10 -78°; C7-C8-P12-C13 -18°", "delta_e_kcal_per_mol": 0.00}
{"conformer": "2", "shape": "C2-C3-O4-C5 56°; C3-O4-C5-C6 64°; C7-C8-N9-C10 -78°; C7-C8-P12-C13 -122°", "delta_e_kcal_per_mol": 1.55}

CC(=O)NN1C=CC=CC1

{"conformer": "1", "shape": "C1-C2-N4-N5 -16°; C2-N4-N5-C6 126°", "delta_e_kcal_per_mol": 0.00}
{"conformer": "2", "shape": "C1-C2-N4-N5 177°; C2-N4-N5-C6 70°", "delta_e_kcal_per_mol": 0.70}

Cc1nnc(C(C)(C)[C@@](S)(Br)S(=O)(=O)N[C@@]23CCCC[C@@H]2S3)s1

{"conformer": "1", "shape": "N4-C5-C6-C7 165°; C5-C6-C9-S10 71°; C6-C9-S10-H33 -46°; C6-C9-S12-O13 73°; C9-S12-N15-C16 -73°", "delta_e_kcal_per_mol": 0.00}
{"conformer": "2", "shape": "N4-C5-C6-C7 -49°; C5-C6-C9-S10 -70°; C6-C9-S10-H33 32°; C6-C9-S12-O13 -72°; C9-S12-N15-C16 -137°", "delta_e_kcal_per_mol": 2.57}
{"conformer": "3", "shape": "N4-C5-C6-C7 56°; C5-C6-C9-S10 59°; C6-C9-S10-H33 167°; C6-C9-S12-O13 -179°; C9-S12-N15-C16 -168°", "delta_e_kcal_per_mol": 2.65}
{"conformer": "4", "shape": "N4-C5-C6-C7 -30°; C5-C6-C9-S10 80°; C6-C9-S10-H33 -72°; C6-C9-S12-O13 -160°; C9-S12-N15-C16 -128°; hydrogen bond N15-H···N4 2.10 Å", "delta_e_kcal_per_mol": 2.87}
{"conformer": "5", "shape": "N4-C5-C6-C7 -29°; C5-C6-C9-S10 72°; C6-C9-S10-H33 83°; C6-C9-S12-O13 -157°; C9-S12-N15-C16 -129°; hydrogen bond N15-H···N4 2.07 Å", "delta_e_kcal_per_mol": 2.99}

Cc1nnc(C(C)(C)[C@@](S)(Br)S(=O)(=O)N[C@@]23CCCC[C@H]2S3)s1

{"conformer": "1", "shape": "N4-C5-C6-C7 50°; C5-C6-C9-S10 68°; C6-C9-S10-H33 -42°; C6-C9-S12-O13 -63°; C9-S12-N15-C16 74°; N15 on C16 axial; S22 on C16 equatorial; S22 on C21 equatorial", "delta_e_kcal_per_mol": 0.00}
{"conformer": "2", "shape": "N4-C5-C6-C7 28°; C5-C6-C9-S10 160°; C6-C9-S10-H33 176°; C6-C9-S12-O13 163°; C9-S12-N15-C16 137°; N15 on C16 axial; S22 on C16 equatorial; S22 on C21 equatorial; hydrogen bond N15-H···N4 2.04 Å", "delta_e_kcal_per_mol": 2.20}
{"conformer": "3", "shape": "N4-C5-C6-C7 -155°; C5-C6-C9-S10 -68°; C6-C9-S10-H33 169°; C6-C9-S12-O13 -72°; C9-S12-N15-C16 75°; N15 on C16 axial; S22 on C16 equatorial; S22 on C21 equatorial", "delta_e_kcal_per_mol": 2.63}
{"conformer": "4", "shape": "N4-C5-C6-C7 -42°; C5-C6-C9-S10 173°; C6-C9-S10-H33 -66°; C6-C9-S12-O13 -66°; C9-S12-N15-C16 73°; N15 on C16 axial; S22 on C16 equatorial; S22 on C21 equatorial", "delta_e_kcal_per_mol": 3.36}
{"conformer": "5", "shape": "N4-C5-C6-C7 -134°; C5-C6-C9-S10 71°; C6-C9-S10-H33 -68°; C6-C9-S12-O13 72°; C9-S12-N15-C16 74°; N15 on C16 axial; S22 on C16 equatorial; S22 on C21 equatorial", "delta_e_kcal_per_mol": 3.74}